## Computed deprotonation enthalpies (isolated molecules, 298.15 K, machine-learned potential, ±0.5 kcal/mol)

### C#Cc1nncnc1OCCS(C)(=O)=O

{"ion_formed": "[C-]#Cc1nncnc1OCCS(C)(=O)=O", "atom": "C", "deprotonation_enthalpy_kcal_per_mol": 350.1}
{"ion_formed": "C#Cc1nncnc1OCCS([CH2-])(=O)=O", "atom": "C", "deprotonation_enthalpy_kcal_per_mol": 357.9}

### C#Cc1nnco1

{"ion_formed": "[C-]#Cc1nnco1", "atom": "C", "deprotonation_enthalpy_kcal_per_mol": 356.0}